Calculated deprotonation enthalpies (isolated molecules, 298.15 K, machine-learned potential, ±2 kJ/mol):

C#CC(NC(=O)c1ccccc1)OC(C)=O:

{"ion_formed": "C#CC([N-]C(=O)c1ccccc1)OC(C)=O", "atom": "N", "deprotonation_enthalpy_kj_per_mol": 1431}
{"ion_formed": "C#CC(NC(=O)c1ccccc1)OC([CH2-])=O", "atom": "C", "deprotonation_enthalpy_kj_per_mol": 1493}
{"ion_formed": "[C-]#CC(NC(=O)c1ccccc1)OC(C)=O", "atom": "C", "deprotonation_enthalpy_kj_per_mol": 1522}

CC(=O)C1CCCCC1N:

{"ion_formed": "[CH2-]C(=O)C1CCCCC1N", "atom": "C", "deprotonation_enthalpy_kj_per_mol": 1521}
{"ion_formed": "CC(=O)[C-]1CCCCC1N", "atom": "C", "deprotonation_enthalpy_kj_per_mol": 1534}
{"ion_formed": "CC(=O)C1CCCCC1[NH-]", "atom": "N", "deprotonation_enthalpy_kj_per_mol": 1616}

CC(S)N=O:

{"ion_formed": "CC([S-])N=O", "atom": "S", "deprotonation_enthalpy_kj_per_mol": 1418}